Electron affinities of radicals (calculated, isolated molecules, 298.15 K, from a machine-learned potential, ±0.5 kcal/mol)

| radical | anion | electron affinity (kcal/mol) |
| --- | --- | --- |
| [CH2]C(=O)N(C)CC | [CH2-]C(=O)N(C)CC | 36.1 |
| CN(C)C(=O)[CH]C1CC1 | CN(C)C(=O)[CH-]C1CC1 | 31.8 |
| CN(C)C(=O)[CH]C1CO1 | CN(C)C(=O)[CH-]C1CO1 | 42.6 |
| CN(C)C(=O)[CH]CC#N | CN(C)C(=O)[CH-]CC#N | 47.9 |
| CN(C)C(=O)C[CH]C#N | CN(C)C(=O)C[CH-]C#N | 40.7 |
| CN(C)C(=O)[CH]CO | CN(C)C(=O)[CH-]CO | 43.2 |
| CN(C)C(=O)CC[O] | CN(C)C(=O)CC[O-] | 52.6 |